## Reaction enthalpies from bond strengths, computed (isolated molecules, 298.15 K, bond dissociation enthalpies in kJ/mol, ±2 kJ/mol)

NC(=O)CC(N)C[N+](=O)[O-] + C -> CC(CC(N)=O)C[N+](=O)[O-] + N; broken C-N in NC(=O)CC(N)C[N+](=O)[O-] 366, C-H in C 438; formed C-C in CC(CC(N)=O)C[N+](=O)[O-] 376, N-H in N 449; ΔH 804 - 825 = -21 kJ/mol